One bond to hydrogen stretched or pressed: computed positions (Å) and forces (eV/Å, ±0.009); atoms in the order of the SMILES, hydrogens last

molecule	bond	relaxed length (Å)	length (Å)	force on H, away from its neighbour (eV/Å)	energy above the relaxed shape (eV)
C=C(C)CN(C)/C=C/C(C)C	C6–H19	1.088	1.305	-3.985	0.532
C=C(C)NC(=S)NC	N7–H15	1.005	1.106	-3.283	0.184
C[Si](C)(C)/C=C(\Br)C1CC1	C9–H22	1.078	0.992	3.915	0.155
C=COCS	C2–H8	1.080	1.403	-4.827	1.056
C#CCCC(=N)OCCl	C8–H16	1.086	0.999	3.772	0.149
C/N=C(/CC(=O)OC)[S@@](C)=O	C8–H18	1.086	1.195	-2.675	0.160

# C=C(C)CN(C)/C=C/C(C)C

30
positions, forces
C 1.937 1.001 -3.469 -0.011 0.005 0.056
C 1.711 0.834 -2.164 0.002 0.026 -0.032
C 2.219 -0.351 -1.401 0.022 -0.007 -0.017
C 0.904 1.845 -1.386 0.050 -0.006 -0.017
N -0.306 1.308 -0.782 -0.044 0.082 -0.258
C -1.254 0.728 -1.703 -0.043 1.914 -2.745
C -0.188 0.709 0.462 -0.017 0.006 0.039
C -0.944 -0.278 0.965 -0.020 -0.022 -0.013
C -0.795 -0.784 2.369 0.002 0.005 0.016
C -2.044 -0.487 3.199 0.000 -0.012 0.000
C -0.501 -2.283 2.378 0.027 -0.015 0.012
H 2.519 0.288 -4.036 0.011 -0.012 -0.010
H 1.549 1.861 -3.998 -0.006 0.003 -0.005
H 2.819 -0.031 -0.547 0.004 0.000 0.012
H 1.393 -0.938 -0.998 -0.008 -0.006 0.007
H 2.830 -0.992 -2.033 -0.009 -0.001 0.000
H 0.626 2.668 -2.047 -0.019 -0.010 0.004
H 1.512 2.258 -0.578 0.002 -0.003 0.012
H -1.289 1.451 -2.789 0.097 -2.215 3.311
H -2.245 0.725 -1.250 -0.017 0.118 -0.131
H -0.999 -0.303 -1.980 0.021 0.131 -0.192
H 0.593 1.146 1.077 -0.019 -0.009 -0.031
H -1.718 -0.743 0.362 0.004 0.004 0.006
H 0.052 -0.263 2.828 0.000 0.003 -0.007
H -2.244 0.582 3.234 -0.004 0.009 -0.001
H -2.914 -0.978 2.759 -0.002 0.004 0.001
H -1.933 -0.854 4.220 0.000 -0.003 -0.003
H -1.320 -2.830 1.909 -0.005 -0.005 -0.002
H 0.411 -2.506 1.825 -0.010 0.004 0.005
H -0.388 -2.657 3.396 -0.008 0.011 -0.018

# C=C(C)NC(=S)NC

18
positions, forces
C -0.699 -1.749 0.023 -0.001 -0.074 -0.068
C -0.354 -0.910 1.009 0.012 0.118 0.030
C 0.012 -1.391 2.380 -0.017 -0.047 -0.002
N -0.320 0.486 0.911 -0.029 -0.042 0.062
C -0.103 1.313 -0.163 0.069 -0.160 -0.070
S -0.273 2.958 0.018 -0.002 0.037 -0.006
N 0.268 0.727 -1.311 0.700 -3.015 0.060
C 0.642 1.493 -2.481 0.043 -0.035 -0.012
H -1.058 -1.414 -0.938 -0.026 -0.004 0.023
H -0.672 -2.810 0.209 0.000 -0.002 0.005
H -0.094 -2.470 2.449 0.007 0.015 0.000
H -0.641 -0.937 3.126 -0.003 0.009 0.006
H 1.037 -1.114 2.624 0.011 0.006 0.003
H -0.448 1.007 1.763 0.009 -0.011 -0.011
H 0.534 -0.346 -1.276 -0.765 3.194 -0.024
H 0.865 0.795 -3.282 0.002 0.012 0.001
H -0.179 2.140 -2.778 -0.015 0.001 0.007
H 1.510 2.121 -2.282 0.005 -0.004 -0.004

# C[Si](C)(C)/C=C(\Br)C1CC1

25
positions, forces
C -1.522 -2.444 0.603 0.002 -0.010 -0.022
Si -0.891 -0.762 1.116 0.017 0.000 -0.006
C -0.055 -0.899 2.778 0.014 -0.013 -0.018
C -2.321 0.434 1.186 -0.001 0.009 -0.004
C 0.334 -0.256 -0.210 -0.019 0.011 0.033
C 1.055 0.860 -0.327 0.010 -0.005 -0.006
Br 0.947 2.228 1.013 0.001 0.000 0.001
C 1.974 1.246 -1.417 -0.047 -0.048 -0.007
C 1.438 2.073 -2.557 -2.253 -2.693 1.371
C 1.832 0.641 -2.783 -0.039 -0.044 0.037
H -0.714 -3.176 0.561 -0.003 0.012 0.001
H -1.991 -2.406 -0.382 0.004 0.001 0.011
H -2.266 -2.812 1.310 -0.005 -0.005 0.009
H -0.756 -1.282 3.521 -0.006 -0.003 0.010
H 0.792 -1.585 2.729 -0.013 0.008 0.007
H 0.313 0.066 3.123 0.004 0.008 0.002
H -3.044 0.113 1.938 -0.006 -0.004 0.005
H -2.837 0.481 0.225 0.007 0.002 0.002
H -1.991 1.440 1.441 -0.002 -0.004 -0.002
H 0.501 -0.964 -1.020 0.004 -0.011 -0.015
H 2.976 1.493 -1.092 0.017 0.013 0.004
H 2.018 2.790 -2.922 2.313 2.816 -1.432
H 0.382 2.297 -2.534 -0.020 -0.059 0.027
H 1.038 -0.073 -2.937 0.016 0.007 -0.001
H 2.739 0.440 -3.331 0.005 0.011 -0.004

# C=COCS

11
positions, forces
C -0.348 0.522 -1.561 -0.042 -0.283 -0.257
C -0.054 -0.697 -1.110 -0.305 -3.483 -2.136
O 0.402 -1.049 0.122 -0.132 -0.242 -0.451
C 0.635 -0.006 1.037 0.011 0.129 0.017
S -0.854 0.697 1.787 0.001 -0.003 0.007
H -0.288 1.418 -0.964 0.016 -0.035 0.061
H -0.684 0.618 -2.580 -0.003 0.016 -0.003
H -0.188 -1.840 -1.913 0.462 3.930 2.764
H 1.261 -0.428 1.814 -0.004 -0.021 -0.008
H 1.158 0.821 0.556 -0.004 -0.010 0.009
H -1.072 -0.319 2.626 -0.001 0.001 -0.003

# C#CCCC(=N)OCCl

17
positions, forces
C -0.713 -0.290 -2.874 0.012 0.006 0.009
C -0.576 0.542 -2.013 -0.004 -0.017 -0.025
C -0.371 1.517 -0.945 -0.015 0.023 0.017
C 0.845 1.169 -0.077 -0.004 -0.012 0.012
C 0.695 -0.165 0.593 -0.036 -0.004 0.015
N 1.431 -1.193 0.507 -0.005 0.009 0.014
O -0.411 -0.178 1.373 0.025 0.092 -0.075
C -0.662 -1.416 2.004 -2.670 0.755 -2.328
Cl -2.157 -1.233 2.920 -0.025 0.000 0.009
H -0.844 -1.018 -3.636 -0.004 0.008 0.006
H -1.260 1.561 -0.318 0.008 -0.001 -0.011
H -0.227 2.507 -1.379 -0.002 -0.010 0.000
H 1.748 1.155 -0.682 0.013 0.004 -0.012
H 0.957 1.932 0.694 -0.002 -0.004 -0.004
H 2.201 -1.019 -0.129 0.003 -0.007 -0.001
H 0.075 -1.649 2.637 2.763 -0.853 2.422
H -0.796 -2.201 1.268 -0.055 0.009 -0.051

# C/N=C(/CC(=O)OC)[S@@](C)=O

22
positions, forces
C 2.707 -1.551 1.184 -0.026 -0.014 0.012
N 1.715 -0.537 1.500 0.025 -0.014 0.012
C 1.104 0.073 0.578 -0.017 0.012 -0.013
C 0.133 1.176 0.883 0.005 -0.005 0.017
C -1.249 0.891 0.355 -0.018 -0.052 -0.009
O -1.702 -0.214 0.182 0.020 0.031 0.010
O -1.936 2.017 0.156 -0.093 -0.039 -0.080
C -3.266 1.820 -0.338 0.172 -1.106 -2.122
S 1.411 -0.127 -1.226 0.009 0.006 0.000
C 0.570 -1.707 -1.422 -0.003 -0.009 0.001
O 0.573 0.909 -1.881 -0.003 -0.007 0.001
H 3.508 -1.485 1.916 0.001 0.006 -0.002
H 2.247 -2.534 1.292 0.011 0.011 0.003
H 3.133 -1.465 0.182 0.002 0.002 -0.013
H 0.478 2.120 0.465 -0.002 0.003 -0.006
H 0.076 1.267 1.967 0.002 0.007 -0.005
H -3.841 1.216 0.359 0.011 -0.060 -0.090
H -3.228 1.273 -1.400 -0.103 1.223 2.377
H -3.690 2.811 -0.430 0.008 -0.004 -0.091
H -0.453 -1.606 -1.072 0.006 -0.004 -0.003
H 1.109 -2.469 -0.862 -0.010 0.009 -0.010
H 0.608 -1.928 -2.486 0.004 0.003 0.008